Bond dissociation enthalpies, calculated (isolated molecules, 298.15 K, ±2 kJ/mol)

NCc1cccc([N+](=O)[O-])n1:

{"bond": "C-H", "radicals_formed": "NCc1cc[c]c([N+](=O)[O-])n1 + [H] (hydrogen atom)", "bond_dissociation_enthalpy_kj_per_mol": 483.4}
{"bond": "C-H", "radicals_formed": "NCc1[c]ccc([N+](=O)[O-])n1 + [H] (hydrogen atom)", "bond_dissociation_enthalpy_kj_per_mol": 477.2}
{"bond": "C-H", "radicals_formed": "NCc1c[c]cc([N+](=O)[O-])n1 + [H] (hydrogen atom)", "bond_dissociation_enthalpy_kj_per_mol": 471.8}
{"bond": "N-H", "radicals_formed": "[NH]Cc1cccc([N+](=O)[O-])n1 + [H] (hydrogen atom)", "bond_dissociation_enthalpy_kj_per_mol": 416.9}
{"bond": "C-C", "radicals_formed": "[CH2]N + O=[N+]([O-])c1ccc[c]n1", "bond_dissociation_enthalpy_kj_per_mol": 395.4}
{"bond": "C-H", "radicals_formed": "N[CH]c1cccc([N+](=O)[O-])n1 + [H] (hydrogen atom)", "bond_dissociation_enthalpy_kj_per_mol": 333.3}
{"bond": "C-N", "radicals_formed": "[NH2] (amino radical) + [CH2]c1cccc([N+](=O)[O-])n1", "bond_dissociation_enthalpy_kj_per_mol": 315.3}
{"bond": "C-N", "radicals_formed": "NCc1ccc[c]n1 + O=[N+][O-]", "bond_dissociation_enthalpy_kj_per_mol": 278.9}

Nc1cccc(-c2ccccc2)n1:

{"bond": "C-C", "radicals_formed": "Nc1ccc[c]n1 + [c]1ccccc1 (phenyl radical)", "bond_dissociation_enthalpy_kj_per_mol": 478.4}
{"bond": "C-H", "radicals_formed": "Nc1[c]ccc(-c2ccccc2)n1 + [H] (hydrogen atom)", "bond_dissociation_enthalpy_kj_per_mol": 474.3}
{"bond": "C-H", "radicals_formed": "Nc1cc[c]c(-c2ccccc2)n1 + [H] (hydrogen atom)", "bond_dissociation_enthalpy_kj_per_mol": 473.2}
{"bond": "C-H", "radicals_formed": "Nc1cccc(-c2cc[c]cc2)n1 + [H] (hydrogen atom)", "bond_dissociation_enthalpy_kj_per_mol": 471.9}
{"bond": "C-H", "radicals_formed": "Nc1cccc(-c2c[c]ccc2)n1 + [H] (hydrogen atom)", "bond_dissociation_enthalpy_kj_per_mol": 470.4}
{"bond": "C-H", "radicals_formed": "Nc1c[c]cc(-c2ccccc2)n1 + [H] (hydrogen atom)", "bond_dissociation_enthalpy_kj_per_mol": 468.9}
{"bond": "C-H", "radicals_formed": "Nc1cccc(-c2[c]cccc2)n1 + [H] (hydrogen atom)", "bond_dissociation_enthalpy_kj_per_mol": 466.5}
{"bond": "C-N", "radicals_formed": "[NH2] (amino radical) + [c]1cccc(-c2ccccc2)n1", "bond_dissociation_enthalpy_kj_per_mol": 438.0}
{"bond": "N-H", "radicals_formed": "[NH]c1cccc(-c2ccccc2)n1 + [H] (hydrogen atom)", "bond_dissociation_enthalpy_kj_per_mol": 397.5}

Nc1cccc(Br)n1:

{"bond": "C-H", "radicals_formed": "Nc1cc[c]c(Br)n1 + [H] (hydrogen atom)", "bond_dissociation_enthalpy_kj_per_mol": 484.1}
{"bond": "C-H", "radicals_formed": "Nc1[c]ccc(Br)n1 + [H] (hydrogen atom)", "bond_dissociation_enthalpy_kj_per_mol": 476.5}
{"bond": "C-H", "radicals_formed": "Nc1c[c]cc(Br)n1 + [H] (hydrogen atom)", "bond_dissociation_enthalpy_kj_per_mol": 470.1}
{"bond": "C-N", "radicals_formed": "[NH2] (amino radical) + Brc1ccc[c]n1", "bond_dissociation_enthalpy_kj_per_mol": 445.5}
{"bond": "N-H", "radicals_formed": "[NH]c1cccc(Br)n1 + [H] (hydrogen atom)", "bond_dissociation_enthalpy_kj_per_mol": 398.9}
{"bond": "C-Br", "radicals_formed": "Nc1ccc[c]n1 + [Br] (bromine atom)", "bond_dissociation_enthalpy_kj_per_mol": 326.8}